# Geometry and vibrations, computed (isolated molecules, Å, at the energy minimum)

## CC(=O)N[C@@]1(N)C[C@]2(C)NCN[C@@]2(NC(=O)c2ccccc2)N1, C15H22N6O2

45
CC(=O)N[C@@]1(N)C[C@]2(C)NCN[C@@]2(NC(=O)c2ccccc2)N1 C15H22N6O2
H -0.4996 0.5803 1.7391
C -0.3105 3.2954 -1.3357
N -1.4556 -2.5784 1.3083
H 2.6491 -2.3406 1.3743
H 2.8071 0.2869 2.2347
C -1.0187 -1.3055 0.7461
C -2.4021 -2.6820 2.2705
H 0.3763 1.8893 -4.3321
C -0.1505 3.9607 -4.0316
H -3.7978 -4.2736 2.1474
H 1.9457 -1.8914 2.9436
C 0.3451 0.9077 -1.8969
C -2.8323 -4.0856 2.6146
H 3.4918 0.8315 -0.3031
O 0.3704 0.0106 -2.7330
H 0.8942 1.4077 0.0109
C -0.2030 -0.4637 1.8037
H -1.9194 0.2798 -0.1234
H 4.0535 -0.6068 0.5677
H -2.9591 -4.1566 3.6909
H -1.1658 -3.3916 0.7941
H -0.7093 5.9402 -3.4138
C 0.1157 2.6612 -3.6226
C -0.5822 4.5949 -1.7479
O -2.8819 -1.7012 2.8235
H -0.8650 5.3415 -1.0196
C 1.0146 -0.7033 -0.1705
H -0.0906 4.2185 -5.0794
N 2.3494 -0.9566 -0.6409
N -2.1848 -0.6460 0.1906
H -0.4023 3.0437 -0.2877
H -2.8710 -0.5375 0.9305
H -0.5077 -1.5608 -1.2328
N 0.5663 0.6591 -0.5814
N 2.2844 0.3287 1.3700
C 1.7397 -2.0257 1.8792
H -2.1241 -4.8382 2.2755
H 2.4434 -0.7152 -1.6187
H 1.0011 -2.8152 1.7790
C 0.0454 2.3236 -2.2717
N -0.0590 -1.6390 -0.3280
C 3.1687 -0.0669 0.2263
H -0.4009 -0.8178 2.8117
C -0.4984 4.9295 -3.0948
C 1.2299 -0.6916 1.3330

Vibrational wavenumbers, cm⁻¹: 25, 30, 52, 63, 70, 84, 90, 106, 140, 160, 186, 191, 205, 213, 238, 277, 284, 313, 338, 361, 372, 400, 410, 415, 436, 463, 466, 483, 486, 533, 539, 569, 604, 614, 627, 645, 659, 681, 695, 702, 710, 738, 788, 801, 819, 842, 863, 873, 906, 926, 928, 932, 938, 950, 958, 988, 997, 998, 1009, 1014, 1017, 1019, 1033, 1048, 1052, 1061, 1077, 1086, 1100, 1122, 1142, 1173, 1175, 1199, 1208, 1225, 1231, 1250, 1261, 1280, 1286, 1311, 1315, 1330, 1351, 1355, 1373, 1393, 1405, 1410, 1434, 1452, 1478, 1481, 1484, 1493, 1499, 1502, 1515, 1532, 1536, 1550, 1628, 1646, 1651, 1707, 1732, 3025, 3037, 3057, 3061, 3090, 3126, 3136, 3147, 3158, 3162, 3178, 3187, 3197, 3207, 3214, 3479, 3535, 3539, 3542, 3568, 3576, 3642
Zero-point energy: 997 kJ/mol
Entropy at 298.15 K (vibrations below 60 cm^-1 counted as 60): 627.0 J/(mol K)
Rotational constants (GHz): 0.459, 0.161, 0.139

## CC(=O)O[C@@H]1C(=O)NC(=O)[C@@H]1c1ccc(Cl)cc1, C12H10ClNO4

28
CC(=O)O[C@@H]1C(=O)NC(=O)[C@@H]1c1ccc(Cl)cc1 C12H10ClNO4
H -1.1203 -1.5839 1.6497
C 1.2746 -1.9855 -1.3533
C -2.6792 0.6183 -1.5654
H -0.6866 2.3467 1.3822
O 1.1633 3.5830 -0.4245
O 2.7467 0.3882 2.4201
C 1.9560 0.9604 1.7203
H 3.1128 2.5881 1.0455
H 0.0042 0.3453 2.3330
C -0.0641 1.7797 0.6893
O -2.4798 0.8362 0.8293
C -2.0251 0.9880 -0.2740
H -3.7324 0.4262 -1.3966
C 0.4962 -0.7074 0.5486
H 2.0923 -0.1053 -0.7679
C 1.1391 2.6380 0.3148
C 1.3532 -0.8632 -0.5404
C 0.3259 -2.9602 -1.0708
C 0.5250 0.5398 1.3985
H 1.9375 -2.1074 -2.1968
Cl 0.2182 -4.3599 -2.0818
H -2.5392 1.4055 -2.3009
C -0.4427 -1.7000 0.8150
C -0.5340 -2.8301 0.0099
O -0.7922 1.5069 -0.4906
H -2.1991 -0.2849 -1.9423
H -1.2613 -3.6009 0.2164
N 2.2109 2.1385 1.0328

Vibrational wavenumbers, cm⁻¹: 24, 32, 38, 74, 84, 101, 113, 134, 146, 177, 212, 262, 327, 328, 347, 390, 414, 429, 474, 516, 563, 592, 606, 636, 639, 658, 668, 690, 718, 751, 782, 827, 841, 854, 895, 940, 956, 967, 982, 1026, 1035, 1043, 1072, 1121, 1127, 1149, 1194, 1205, 1218, 1229, 1268, 1281, 1312, 1323, 1345, 1355, 1373, 1388, 1414, 1444, 1479, 1487, 1533, 1622, 1647, 1803, 1815, 1857, 3061, 3079, 3115, 3141, 3175, 3184, 3192, 3214, 3215, 3618
Zero-point energy: 540 kJ/mol
Entropy at 298.15 K (vibrations below 60 cm^-1 counted as 60): 542.0 J/(mol K)
Rotational constants (GHz): 0.573, 0.271, 0.222

## C#C[C@@H]1C[C@@H]1CN, C6H9N

16
C#C[C@@H]1C[C@@H]1CN C6H9N
H -2.0866 0.0855 0.2340
H -2.3359 -0.2721 1.7976
C 0.4641 0.8526 0.4460
H 0.3746 1.9018 0.6906
H 2.0686 -0.6292 0.1131
C 1.7746 0.3878 -0.0996
H -0.1459 -1.0995 1.0191
H -0.0712 0.0609 2.3434
H -1.0728 -2.4264 -2.4582
H 2.5826 1.0969 -0.1880
C -0.0425 -0.5996 -1.5948
H 0.6274 1.4198 -1.6916
N -1.7747 0.2933 1.1748
C -0.5968 -1.5707 -2.0488
C -0.3634 -0.0626 1.2997
C 0.5978 0.5614 -1.0371

Vibrational wavenumbers, cm⁻¹: 87, 158, 186, 239, 282, 357, 440, 524, 592, 611, 657, 771, 799, 856, 864, 948, 972, 1014, 1065, 1084, 1125, 1136, 1176, 1210, 1227, 1326, 1371, 1399, 1457, 1499, 1512, 1660, 2170, 2997, 3072, 3149, 3175, 3184, 3244, 3464, 3498, 3585
Zero-point energy: 360 kJ/mol
Entropy at 298.15 K (vibrations below 60 cm^-1 counted as 60): 353.3 J/(mol K)
Rotational constants (GHz): 3.345, 2.472, 1.627

## C#C[C@@H]1C[C@H]1CN, C6H9N

16
C#C[C@@H]1C[C@H]1CN C6H9N
H 1.4443 1.6151 -0.8431
H -1.6922 1.6517 -1.0084
C 0.9371 -0.3614 0.0302
C 1.3194 -1.1552 1.1658
H 1.9090 -2.3901 2.9738
H 1.5642 1.5459 0.9782
H -0.5584 0.7222 -1.9623
C -1.1635 0.6985 -1.0530
C -0.2469 0.5728 0.1358
C 1.6304 -1.8109 2.1294
N -2.1562 -0.3600 -1.1964
C 1.1350 1.1394 0.0762
H -2.7808 -0.3607 -0.4004
H 1.0851 -0.8315 -0.9331
H -1.6980 -1.2627 -1.1982
H -0.7283 0.5868 1.1053

Vibrational wavenumbers, cm⁻¹: 97, 127, 164, 238, 270, 360, 456, 495, 513, 611, 662, 781, 810, 860, 887, 928, 965, 1037, 1072, 1098, 1110, 1125, 1146, 1220, 1241, 1332, 1372, 1396, 1442, 1494, 1502, 1667, 2176, 3036, 3082, 3147, 3158, 3162, 3245, 3466, 3495, 3579
Zero-point energy: 359 kJ/mol
Entropy at 298.15 K (vibrations below 60 cm^-1 counted as 60): 357.1 J/(mol K)
Rotational constants (GHz): 5.107, 1.577, 1.300

## CO/C(CF)=N/COC(C)=O, C6H10FNO3

21
CO/C(CF)=N/COC(C)=O C6H10FNO3
H -0.4165 -0.3287 2.4446
F -0.2692 2.8132 1.3943
C 0.0682 2.3911 0.1168
H -2.8872 -2.3489 -1.6838
C 0.9567 1.1747 0.1959
O 2.1082 1.3912 -0.4556
H -1.2675 0.6870 1.2543
H -1.3597 -3.1055 -1.1964
H 3.8593 0.6243 -1.0749
H 2.5268 -0.5672 -0.9953
C -1.7033 -1.2000 -0.3496
C -0.5603 -0.1288 1.3874
O -1.7640 -0.1553 -0.9490
H 0.5967 3.1977 -0.3821
N 0.7179 0.0659 0.7605
H -0.8470 2.1384 -0.4168
H 3.2953 -0.0149 0.4985
C 3.0035 0.2789 -0.5065
C -2.2094 -2.5164 -0.8546
O -1.1494 -1.3283 0.8698
H -2.6991 -3.0684 -0.0575

Vibrational wavenumbers, cm⁻¹: 49, 58, 65, 80, 96, 148, 180, 204, 228, 273, 298, 369, 394, 455, 517, 591, 613, 680, 725, 860, 886, 990, 1007, 1054, 1070, 1073, 1095, 1131, 1138, 1186, 1235, 1260, 1278, 1322, 1337, 1405, 1427, 1447, 1482, 1485, 1488, 1491, 1504, 1508, 1526, 1738, 1793, 3062, 3067, 3084, 3087, 3143, 3144, 3150, 3156, 3177, 3182
Zero-point energy: 440 kJ/mol
Entropy at 298.15 K (vibrations below 60 cm^-1 counted as 60): 463.0 J/(mol K)
Rotational constants (GHz): 1.534, 0.704, 0.584

## C[S@@](=O)CC[C@@H](Cl)c1ccccc1, C10H13ClOS

26
C[S@@](=O)CC[C@@H](Cl)c1ccccc1 C10H13ClOS
H 3.7885 2.2321 -1.2472
C -3.5529 -0.7459 -0.4431
H -4.7502 -2.2618 0.4915
S 1.8399 2.5058 0.0807
C -2.2620 -0.2979 -0.7073
C 2.1756 0.7937 0.5499
C -2.6500 -2.6239 0.7596
Cl 1.2794 -1.7312 -1.2144
H -0.5098 -2.7455 0.8427
C -3.7487 -1.9090 0.2905
H -4.4011 -0.1893 -0.8157
O 1.0129 2.4759 -1.1533
H 2.7792 0.8469 1.4575
C -1.3623 -2.1763 0.4968
C 3.5140 2.8972 -0.4306
C 0.2160 -0.4638 -0.4869
H -2.1055 0.6070 -1.2799
H 4.1888 2.7831 0.4162
H 0.1482 0.7078 1.2881
H 2.7572 0.3198 -0.2420
H 3.5125 3.9293 -0.7704
H -2.7976 -3.5336 1.3243
C 0.8679 0.0495 0.7933
C -1.1603 -1.0091 -0.2393
H 0.1794 0.3330 -1.2237
H 1.0408 -0.7938 1.4628

Vibrational wavenumbers, cm⁻¹: 27, 32, 47, 87, 96, 174, 193, 209, 230, 271, 298, 318, 369, 409, 424, 434, 532, 617, 624, 651, 696, 704, 711, 772, 828, 860, 883, 931, 935, 951, 975, 990, 1007, 1017, 1019, 1050, 1095, 1102, 1108, 1170, 1173, 1200, 1204, 1236, 1284, 1296, 1332, 1341, 1345, 1365, 1405, 1449, 1458, 1475, 1476, 1490, 1534, 1635, 1654, 3034, 3043, 3046, 3089, 3110, 3135, 3149, 3160, 3177, 3180, 3189, 3198, 3208
Zero-point energy: 550 kJ/mol
Entropy at 298.15 K (vibrations below 60 cm^-1 counted as 60): 487.9 J/(mol K)
Rotational constants (GHz): 1.201, 0.319, 0.282